# Calculated bond lengths and angles (isolated molecules, atoms numbered as in the SMILES, hydrogens last)

## C[C@@H]1CCC[C@@H]2N[C@H](F)[C@H](NN)CN[C@@H]2C1

bond,length (Å)
C1-C2,1.525
C2-C3,1.526
C3-C4,1.526
C4-C5,1.529
C5-C6,1.526
C6-N7,1.467
N7-C8,1.441
C8-F9,1.391
C8-C10,1.516
C10-N11,1.458
N11-N12,1.430
C10-C13,1.533
C13-N14,1.454
N14-C15,1.460
C15-C16,1.529
C16-C2,1.529
C15-C6,1.546

angle,value (degrees)
C1-C2-C3,109.3
C1-C2-C16,110.2
C3-C2-C16,114.3
C2-C3-C4,116.3
C3-C4-C5,113.1
C4-C5-C6,115.9
C5-C6-N7,108.2
C5-C6-C15,114.6
N7-C6-C15,111.0
C6-N7-C8,112.4
N7-C8-F9,106.7
N7-C8-C10,114.6
F9-C8-C10,108.8
C8-C10-N11,110.0

## C[C@@H]1CCC[C@H]2NCC[C@@H](C(=O)Nc3ccccc3B(O)O)[C@H]12

bond,length (Å)
C1-C2,1.529
C2-C3,1.531
C3-C4,1.525
C4-C5,1.523
C5-C6,1.521
C6-N7,1.459
N7-C8,1.454
C8-C9,1.518
C9-C10,1.533
C10-C11,1.518
C11=O12,1.215
C11-N13,1.374
N13-C14,1.419
C14:C15,1.394
C15:C16,1.389
C16:C17,1.390
C17:C18,1.388
C18:C19,1.401
C19-B20,1.567
B20-O21,1.370
B20-O22,1.360
C10-C23,1.531
C23-C2,1.538
C23-C6,1.530
C19:C14,1.405

angle,value (degrees)
C1-C2-C3,111.4
C1-C2-C23,114.2
C3-C2-C23,109.3
C2-C3-C4,112.3
C3-C4-C5,110.3
C4-C5-C6,111.6
C5-C6-N7,109.5
C5-C6-C23,110.8
N7-C6-C23,109.1
C6-N7-C8,112.4
N7-C8-C9,109.0
C8-C9-C10,110.1
C9-C10-C11,109.0
C9-C10-C23,110.4

## C[C@@H]1CCC[C@H]2NCC[C@H](C(=O)Nc3ccccc3B(O)O)[C@@H]12

bond,length (Å)
C1-C2,1.527
C2-C3,1.532
C3-C4,1.526
C4-C5,1.526
C5-C6,1.533
C6-N7,1.462
N7-C8,1.458
C8-C9,1.518
C9-C10,1.529
C10-C11,1.519
C11=O12,1.218
C11-N13,1.369
N13-C14,1.403
C14:C15,1.398
C15:C16,1.388
C16:C17,1.390
C17:C18,1.386
C18:C19,1.402
C19-B20,1.559
B20-O21,1.379
B20-O22,1.366
C10-C23,1.539
C23-C2,1.538
C23-C6,1.534
C19:C14,1.414

angle,value (degrees)
C1-C2-C3,111.7
C1-C2-C23,111.4
C3-C2-C23,111.5
C2-C3-C4,112.3
C3-C4-C5,110.6
C4-C5-C6,111.1
C5-C6-N7,114.8
C5-C6-C23,111.9
N7-C6-C23,109.2
C6-N7-C8,114.1
N7-C8-C9,109.3
C8-C9-C10,110.4
C9-C10-C11,109.8
C9-C10-C23,109.8